## Geometry (computed, isolated molecules, Å, at the energy minimum)

### CN(C)COC(=O)[C@H](O)C#N, C6H10N2O3

Rotational constants (GHz): 1.857, 0.622, 0.526

21
CN(C)COC(=O)[C@H](O)C#N
H -1.7291 -2.4516 0.4893
H -3.1784 0.3270 -1.3569
C -0.8657 -0.0648 0.9692
O 0.4095 -0.0815 0.1873
H 2.8251 -0.6252 -0.5407
C -1.9120 -1.7731 -0.3420
H 3.5256 0.8456 1.6167
O 3.8583 0.5769 0.7486
H -0.9652 0.9437 1.3604
H -0.7372 -0.7805 1.7762
H -2.8790 -2.0154 -0.7776
N 2.3745 2.1832 -1.8735
C -2.2155 0.5595 -0.9071
H -1.1392 -1.9307 -1.1021
H -1.4515 0.5526 -1.6914
O 1.5365 0.5808 2.0216
C 2.7308 0.3352 -0.0307
C 1.4793 0.2908 0.8516
N -1.9413 -0.4049 0.1466
C 2.5410 1.3737 -1.0656
H -2.2666 1.5589 -0.4797

### CN(C)COC(=O)[C@H](O)C(=O)O, C6H11NO5

Rotational constants (GHz): 1.486, 0.650, 0.543

23
CN(C)COC(=O)[C@H](O)C(=O)O
O 0.5974 0.3910 0.9957
O 1.4245 -1.6032 0.3201
C 1.5377 1.1552 0.1196
C -0.5660 -1.5692 1.6097
H -0.4615 3.0582 -1.6998
H 1.8537 1.9680 0.7645
O -2.2788 -0.2275 0.5647
H -1.0455 2.0901 -0.3305
H -0.3472 0.0430 -1.6455
C -1.8544 -1.3215 0.8017
H 0.1800 3.3536 -0.0814
O -2.4476 -2.4434 0.3968
N 0.9130 1.6457 -1.0330
H -0.7006 -1.1065 2.5866
C 0.5227 0.6184 -1.9857
H -1.9041 -3.1760 0.7334
O -0.3184 -2.9460 1.7395
H 0.2625 1.0927 -2.9297
C 0.6090 -0.9167 0.8957
H 0.4839 -3.1111 1.2197
H 2.3555 0.4862 -0.1259
H 1.3540 -0.0634 -2.1509
C -0.1702 2.5826 -0.7655